Calculated bond dissociation enthalpies (isolated molecules, 298.15 K, machine-learned potential, ±0.5 kcal/mol)

CS(=O)(=O)CCCF

bond: radicals formed, bond dissociation enthalpy (kcal/mol)
C-F: [CH2]CCS(C)(=O)=O + fluorine atom ([F]), 113.3
C-H: [CH2]S(=O)(=O)CCCF + hydrogen atom ([H]), 104.7
C-H: CS(=O)(=O)[CH]CCF + hydrogen atom ([H]), 100.5
C-H: CS(=O)(=O)CC[CH]F + hydrogen atom ([H]), 99.9
C-H: CS(=O)(=O)C[CH]CF + hydrogen atom ([H]), 98.9
C-C: [CH2]S(C)(=O)=O + [CH2]CF, 93.5
C-C: [CH2]CS(C)(=O)=O + [CH2]F, 91.1
C-S: methyl radical ([CH3]) + O=[S](=O)CCCF, 72.2
C-S: C[S](=O)=O + [CH2]CCF, 72.2

CS(=O)(=O)CCCO

O-H: CS(=O)(=O)CCC[O] + hydrogen atom ([H]), 106.6
C-H: [CH2]S(=O)(=O)CCCO + hydrogen atom ([H]), 104.8
C-H: CS(=O)(=O)[CH]CCO + hydrogen atom ([H]), 99.7
C-H: CS(=O)(=O)C[CH]CO + hydrogen atom ([H]), 97.6
C-O: [CH2]CCS(C)(=O)=O + hydroxyl radical ([OH]), 96.7
C-C: [CH2]S(C)(=O)=O + [CH2]CO, 95.1
C-H: CS(=O)(=O)CC[CH]O + hydrogen atom ([H]), 94.1
C-C: [CH2]CS(C)(=O)=O + [CH2]O, 87.9
C-S: C[S](=O)=O + [CH2]CCO, 74.6
C-S: methyl radical ([CH3]) + O=[S](=O)CCCO, 72.1